Relaxed molecules: calculated positions (Å); atoms in the order of the SMILES, hydrogens last

COCCC(=O)NCC(=O)O:

Bonds of each atom but hydrogen, with their lengths:
C1: O2 1.413, H12 1.093, H13 1.093, H14 1.086
O2: C1 1.413, C3 1.418
C3: O2 1.418, C4 1.519, H15 1.094, H16 1.095
C4: C3 1.519, C5 1.513, H17 1.091, H18 1.086
C5: C4 1.513, O6 1.217, N7 1.369
O6: C5 1.217
N7: C5 1.369, C8 1.432, H19 1.011
C8: N7 1.432, C9 1.515, H20 1.089, H21 1.087
C9: C8 1.515, O10 1.201, O11 1.345
O10: C9 1.201
O11: C9 1.345, H22 0.966

Double bonds: C5=O6, C9=O10

atom x y z
C1 -0.633 -1.456 2.269
O2 0.341 -0.538 1.815
C3 -0.175 0.782 1.764
C4 0.815 1.665 1.023
C5 0.783 1.413 -0.469
O6 0.478 2.270 -1.277
N7 1.117 0.137 -0.835
C8 0.763 -0.304 -2.151
C9 -0.694 -0.709 -2.238
O10 -1.460 -0.761 -1.314
O11 -1.030 -1.035 -3.499
H12 -1.482 -1.488 1.582
H13 -0.985 -1.184 3.267
H14 -0.160 -2.433 2.313
H15 -1.141 0.780 1.250
H16 -0.326 1.153 2.783
H17 1.815 1.477 1.417
H18 0.567 2.711 1.176
H19 1.064 -0.538 -0.084
H20 1.371 -1.156 -2.452
H21 0.936 0.501 -2.861
H22 -1.962 -1.287 -3.479

O=N[C@@H](CO)Cc1ccc(Cl)cc1:

Bonds of each atom but hydrogen, with their lengths:
O1: N2 1.209
N2: O1 1.209, C3 1.494
C3: N2 1.494, C4 1.516, C6 1.534, H14 1.094
C4: C3 1.516, O5 1.414, H15 1.091, H16 1.091
O5: C4 1.414, H17 0.960
C6: C3 1.534, C7 1.505, H18 1.091, H19 1.090
C7: C6 1.505, C8 1.395, C13 1.396
C8: C7 1.395, C9 1.391, H20 1.081
C9: C8 1.391, C10 1.387, H21 1.080
C10: C9 1.387, Cl11 1.732, C12 1.389
Cl11: C10 1.732
C12: C10 1.389, C13 1.389, H22 1.080
C13: C7 1.396, C12 1.389, H23 1.082

Double bond: O1=N2
Aromatic bonds: C7:C8, C7:C13, C8:C9, C9:C10, C10:C12, C12:C13

C3 [C@@H]: H14, C4, C6 clockwise seen from N2

atom x y z
O1 -1.529 1.710 1.825
N2 -0.951 0.727 2.228
C3 -1.264 -0.526 1.477
C4 -2.186 -0.320 0.292
O5 -3.507 -0.003 0.683
C6 0.078 -1.181 1.128
C7 0.830 -0.461 0.041
C8 0.792 -0.918 -1.276
C9 1.453 -0.239 -2.294
C10 2.164 0.911 -1.985
Cl11 2.991 1.765 -3.244
C12 2.225 1.387 -0.682
C13 1.559 0.696 0.322
H14 -1.763 -1.143 2.230
H15 -1.773 0.441 -0.372
H16 -2.244 -1.253 -0.270
H17 -3.495 0.907 0.990
H18 0.681 -1.221 2.036
H19 -0.118 -2.209 0.822
H20 0.240 -1.817 -1.514
H21 1.422 -0.597 -3.312
H22 2.788 2.282 -0.462
H23 1.608 1.063 1.339